**Calculated conformers (gas phase, atoms numbered as in the SMILES, hydrogens last, machine-learned potential, ±0.4 kJ/mol)**

**O=C(CC1CCC1)O/N=C/Cc1ccccc1**

conformer  shape                                                                                          ΔE (kJ/mol)
1          O1-C2-C3-C4 -20°; C2-C3-C4-C5 -69°; O1-C2-O8-N9 -7°; C2-O8-N9-C10 163°; N9-C10-C11-C12 113°    0.00
2          O1-C2-C3-C4 8°; C2-C3-C4-C5 69°; O1-C2-O8-N9 0°; C2-O8-N9-C10 177°; N9-C10-C11-C12 -117°       0.00
3          O1-C2-C3-C4 8°; C2-C3-C4-C5 70°; O1-C2-O8-N9 -1°; C2-O8-N9-C10 175°; N9-C10-C11-C12 115°       0.02
4          O1-C2-C3-C4 -27°; C2-C3-C4-C5 -175°; O1-C2-O8-N9 -10°; C2-O8-N9-C10 145°; N9-C10-C11-C12 109°  0.79
5          O1-C2-C3-C4 3°; C2-C3-C4-C5 174°; O1-C2-O8-N9 178°; C2-O8-N9-C10 -180°; N9-C10-C11-C12 117°    0.82

**O=C(CC1CCC1)O/N=C\O**

conformer  shape                                                                                        ΔE (kJ/mol)
1          O1-C2-C3-C4 2°; C2-C3-C4-C5 70°; O1-C2-O8-N9 179°; C2-O8-N9-C10 -178°; N9-C10-O11-H22 0°     0.00
2          O1-C2-C3-C4 98°; C2-C3-C4-C5 -167°; O1-C2-O8-N9 178°; C2-O8-N9-C10 -178°; N9-C10-O11-H22 0°  2.51
3          O1-C2-C3-C4 3°; C2-C3-C4-C5 70°; O1-C2-O8-N9 0°; C2-O8-N9-C10 179°; N9-C10-O11-H22 0°        4.32
4          O1-C2-C3-C4 0°; C2-C3-C4-C5 -55°; O1-C2-O8-N9 180°; C2-O8-N9-C10 -180°; N9-C10-O11-H22 0°    5.64
5          O1-C2-C3-C4 81°; C2-C3-C4-C5 74°; O1-C2-O8-N9 -180°; C2-O8-N9-C10 -180°; N9-C10-O11-H22 0°   5.77

**O=C(CC1CCC1)O/N=C\[SiH3]**

conformer  shape                                                                     ΔE (kJ/mol)
1          O1-C2-C3-C4 2°; C2-C3-C4-C5 70°; O1-C2-O8-N9 179°; C2-O8-N9-C10 -179°     0.00
2          O1-C2-C3-C4 -5°; C2-C3-C4-C5 -174°; O1-C2-O8-N9 0°; C2-O8-N9-C10 -178°    1.30
3          O1-C2-C3-C4 -15°; C2-C3-C4-C5 -173°; O1-C2-O8-N9 -3°; C2-O8-N9-C10 176°   1.31
4          O1-C2-C3-C4 89°; C2-C3-C4-C5 72°; O1-C2-O8-N9 0°; C2-O8-N9-C10 -175°      1.98
5          O1-C2-C3-C4 98°; C2-C3-C4-C5 -167°; O1-C2-O8-N9 179°; C2-O8-N9-C10 -179°  2.28

**O=C(CC1CCC1)O/N=C/c1ccc(F)cc1**

conformer  shape                                                                                          ΔE (kJ/mol)
1          O1-C2-C3-C4 9°; C2-C3-C4-C5 71°; O1-C2-O8-N9 3°; C2-O8-N9-C10 -176°; N9-C10-C11-C12 -179°      0.00
2          O1-C2-C3-C4 -2°; C2-C3-C4-C5 -175°; O1-C2-O8-N9 -179°; C2-O8-N9-C10 179°; N9-C10-C11-C12 180°  1.11
3          O1-C2-C3-C4 95°; C2-C3-C4-C5 -64°; O1-C2-O8-N9 -2°; C2-O8-N9-C10 179°; N9-C10-C11-C12 -179°    1.80
4          O1-C2-C3-C4 80°; C2-C3-C4-C5 52°; O1-C2-O8-N9 1°; C2-O8-N9-C10 -177°; N9-C10-C11-C12 1°        2.83
5          O1-C2-C3-C4 2°; C2-C3-C4-C5 172°; O1-C2-O8-N9 0°; C2-O8-N9-C10 179°; N9-C10-C11-C12 0°         3.17

**O=C(CC1CCC1)O/N=C\c1ccc(F)cc1**

conformer  shape                                                                                           ΔE (kJ/mol)
1          O1-C2-C3-C4 -3°; C2-C3-C4-C5 -174°; O1-C2-O8-N9 -179°; C2-O8-N9-C10 -178°; N9-C10-C11-C12 180°  0.00
2          O1-C2-C3-C4 98°; C2-C3-C4-C5 -62°; O1-C2-O8-N9 179°; C2-O8-N9-C10 -178°; N9-C10-C11-C12 -2°     2.27
3          O1-C2-C3-C4 1°; C2-C3-C4-C5 75°; O1-C2-O8-N9 -180°; C2-O8-N9-C10 -178°; N9-C10-C11-C12 0°       3.05
4          O1-C2-C3-C4 9°; C2-C3-C4-C5 174°; O1-C2-O8-N9 1°; C2-O8-N9-C10 -178°; N9-C10-C11-C12 -3°        4.23

**O=C(C[C@@H]1CO1)O/N=C\Br**

conformer  shape                                                                  ΔE (kJ/mol)
1          O1-C2-C3-C4 2°; C2-C3-C4-C5 -94°; O1-C2-O7-N8 1°; C2-O7-N8-C9 -180°    0.00
2          O1-C2-C3-C4 22°; C2-C3-C4-C5 153°; O1-C2-O7-N8 3°; C2-O7-N8-C9 -177°   0.64
3          O1-C2-C3-C4 -51°; C2-C3-C4-C5 -98°; O1-C2-O7-N8 -3°; C2-O7-N8-C9 175°  1.56
4          O1-C2-C3-C4 120°; C2-C3-C4-C5 -89°; O1-C2-O7-N8 1°; C2-O7-N8-C9 -176°  1.72
5          O1-C2-C3-C4 0°; C2-C3-C4-C5 -94°; O1-C2-O7-N8 -179°; C2-O7-N8-C9 180°  2.38